## Calculated tautomers (gas phase, 298.15 K, ±0.02 eV)

| tautomer A | tautomer B | ΔH (A to B) (eV) | ΔG (A to B) (eV) |
| --- | --- | --- | --- |
| O=C(C=CCF)C[N+](=O)[O-] | [O-][N+](O)=C=C(O)C=CCF | 2.037 | 2.027 |
| O=C(C=CCF)C[N+](=O)[O-] | O=C(C=CCF)C=[N+]([O-])O | 0.112 | 0.191 |
| O=C(C=CCF)C[N+](=O)[O-] | O=[N+]([O-])C=C(O)C=CCF | -0.132 | -0.073 |